Proton affinities (computed, isolated molecules, 298.15 K, ±0.6 kcal/mol):

CNC1CCCCC1OC(=O)c1ncno1

ion formed: atom | proton affinity (kcal/mol)
C[NH2+]C1CCCCC1OC(=O)c1ncno1: N | 228.1
CNC1CCCCC1OC(=O)c1[nH+]cno1: N | 207.7
CNC1CCCCC1OC(=O)c1nc[nH+]o1: N | 195.9

COC(=O)C1CCCC(S(C)(=O)=O)C1

COC(=[OH+])C1CCCC(S(C)(=O)=O)C1: O | 211.6
COC(=O)C1CCCC(S(C)(=O)=[OH+])C1: O | 201.6

O=C(CCl)CCl

[OH+]=C(CCl)CCl: O | 185.1